# Conformers (calculated, gas phase, atoms numbered as in the SMILES, hydrogens last, ±0.004 eV)

## C=Cc1cnc[nH]1

conformer: shape | relative energy (eV)
1: C1-C2-C3-C4 180° | 0.000
2: C1-C2-C3-C4 -1° | 0.065

## c1ccc(COc2ccccc2)cc1

1: C3-C4-C5-O6 -26°; C4-C5-O6-C7 -75°; C5-O6-C7-C8 3° | 0.000
2: C3-C4-C5-O6 -58°; C4-C5-O6-C7 179°; C5-O6-C7-C8 180° | 0.025
3: C3-C4-C5-O6 -89°; C4-C5-O6-C7 -179°; C5-O6-C7-C8 -2° | 0.025